Calculated bond dissociation enthalpies of Cc1cccc(P(C)C)c1 (isolated molecules, 298.15 K, from a machine-learned potential, ±0.5 kcal/mol)

bond	radicals formed	bond dissociation enthalpy (kcal/mol)
C-P	C[P]c1cccc(C)c1 + methyl radical ([CH3])	70.0
C-P	Cc1c[c]ccc1 + C[P]C	84.9
C-H	[CH2]c1cccc(P(C)C)c1 + hydrogen atom ([H])	89.5
C-H	[CH2]P(C)c1cccc(C)c1 + hydrogen atom ([H])	97.0
C-C	methyl radical ([CH3]) + CP(C)c1c[c]ccc1	102.7
C-H	Cc1[c]c(P(C)C)ccc1 + hydrogen atom ([H])	111.2
C-H	Cc1cc[c]c(P(C)C)c1 + hydrogen atom ([H])	111.7
C-H	Cc1c[c]cc(P(C)C)c1 + hydrogen atom ([H])	112.0
C-H	Cc1[c]ccc(P(C)C)c1 + hydrogen atom ([H])	112.4